Calculated conformers (gas phase, atoms numbered as in the SMILES, hydrogens last, ±0.4 kJ/mol)

CC(=O)Nc1ccc(-c2ccc(F)cc2)o1:

| conformer | shape | relative energy (kJ/mol) |
| --- | --- | --- |
| 1 | C1-C2-N4-C5 179°; C2-N4-C5-C6 0°; C7-C8-C9-C10 -180° | 0.0 |
| 2 | C1-C2-N4-C5 -180°; C2-N4-C5-C6 0°; C7-C8-C9-C10 -1° | 0.5 |
| 3 | C1-C2-N4-C5 1°; C2-N4-C5-C6 0°; C7-C8-C9-C10 0° | 9.9 |
| 4 | C1-C2-N4-C5 1°; C2-N4-C5-C6 179°; C7-C8-C9-C10 180° | 13.8 |
| 5 | C1-C2-N4-C5 -177°; C2-N4-C5-C6 177°; C7-C8-C9-C10 -179° | 19.7 |

CCOc1cc(C[C@H](O)NO)c(/N=C\C2CCCC2)cn1:

| conformer | shape | relative energy (kJ/mol) |
| --- | --- | --- |
| 1 | C1-C2-O3-C4 180°; C2-O3-C4-C5 -180°; C5-C6-C7-C8 -84°; C6-C7-C8-O9 62°; C7-C8-O9-H31 -65°; hydrogen bond O11-H···N13 1.90 Å | 0.0 |
| 2 | C1-C2-O3-C4 81°; C2-O3-C4-C5 -179°; C5-C6-C7-C8 -84°; C6-C7-C8-O9 62°; C7-C8-O9-H31 -64°; hydrogen bond O11-H···N13 1.91 Å | 2.2 |
| 3 | C1-C2-O3-C4 -179°; C2-O3-C4-C5 -180°; C5-C6-C7-C8 85°; C6-C7-C8-O9 175°; C7-C8-O9-H31 -173° | 11.2 |
| 4 | C1-C2-O3-C4 -81°; C2-O3-C4-C5 177°; C5-C6-C7-C8 0°; C6-C7-C8-O9 -68°; C7-C8-O9-H31 -174° | 19.5 |
| 5 | C1-C2-O3-C4 -179°; C2-O3-C4-C5 180°; C5-C6-C7-C8 -102°; C6-C7-C8-O9 -176°; C7-C8-O9-H31 -66° | 20.6 |

O=C(N[C@H]1CCNC[C@H]1OC(F)(F)F)c1nnco1:

| conformer | shape | relative energy (kJ/mol) |
| --- | --- | --- |
| 1 | O1-C2-N3-C4 -6°; C2-N3-C4-C5 163°; C8-C9-O10-C11 -110°; C9-O10-C11-F12 -63°; O1-C2-C15-N16 179°; N3 on C4 equatorial; O10 on C9 axial | 0.0 |
| 2 | O1-C2-N3-C4 -7°; C2-N3-C4-C5 162°; C8-C9-O10-C11 -109°; C9-O10-C11-F12 58°; O1-C2-C15-N16 178°; N3 on C4 equatorial; O10 on C9 axial | 4.9 |
| 3 | O1-C2-N3-C4 -4°; C2-N3-C4-C5 157°; C8-C9-O10-C11 -68°; C9-O10-C11-F12 -162°; O1-C2-C15-N16 180°; N3 on C4 equatorial; O10 on C9 axial | 5.7 |
| 4 | O1-C2-N3-C4 4°; C2-N3-C4-C5 98°; C8-C9-O10-C11 -99°; C9-O10-C11-F12 175°; O1-C2-C15-N16 -177°; N3 on C4 equatorial; O10 on C9 axial | 7.5 |

CS(=O)(=O)c1cccc(C(=O)NCCO)c1:

| conformer | shape | relative energy (kJ/mol) |
| --- | --- | --- |
| 1 | C1-S2-C5-C6 -90°; C8-C9-C10-O11 -17°; C9-C10-N12-C13 -179°; C10-N12-C13-C14 -148°; N12-C13-C14-O15 -57° | 0.0 |
| 2 | C1-S2-C5-C6 -88°; C8-C9-C10-O11 -16°; C9-C10-N12-C13 -175°; C10-N12-C13-C14 85°; N12-C13-C14-O15 62° | 0.6 |
| 3 | C1-S2-C5-C6 98°; C8-C9-C10-O11 -155°; C9-C10-N12-C13 173°; C10-N12-C13-C14 -91°; N12-C13-C14-O15 -62° | 1.1 |
| 4 | C1-S2-C5-C6 96°; C8-C9-C10-O11 -155°; C9-C10-N12-C13 172°; C10-N12-C13-C14 -88°; N12-C13-C14-O15 -61° | 1.1 |
| 5 | C1-S2-C5-C6 103°; C8-C9-C10-O11 -154°; C9-C10-N12-C13 173°; C10-N12-C13-C14 -86°; N12-C13-C14-O15 -62° | 1.1 |

COC(=O)C/N=C\CCO:

| conformer | shape | relative energy (kJ/mol) |
| --- | --- | --- |
| 1 | C1-O2-C3-O4 1°; O2-C3-C5-N6 -145°; C3-C5-N6-C7 -82°; N6-C7-C8-C9 130°; C7-C8-C9-O10 -53°; hydrogen bond O10-H···O4 1.94 Å | 0.0 |
| 2 | C1-O2-C3-O4 1°; O2-C3-C5-N6 -150°; C3-C5-N6-C7 -100°; N6-C7-C8-C9 70°; C7-C8-C9-O10 45°; hydrogen bond O10-H···O4 2.04 Å | 3.5 |
| 3 | C1-O2-C3-O4 -1°; O2-C3-C5-N6 156°; C3-C5-N6-C7 77°; N6-C7-C8-C9 103°; C7-C8-C9-O10 -64° | 8.2 |

C[N+](C)([O-])CC[SiH3]:

| conformer | shape | relative energy (kJ/mol) |
| --- | --- | --- |
| 1 | C1-N2-C5-C6 165°; N2-C5-C6-Si7 -30° | 0.0 |
| 2 | C1-N2-C5-C6 -175°; N2-C5-C6-Si7 165° | 22.6 |
| 3 | C1-N2-C5-C6 61°; N2-C5-C6-Si7 179° | 28.2 |
| 4 | C1-N2-C5-C6 -67°; N2-C5-C6-Si7 104° | 33.1 |
| 5 | C1-N2-C5-C6 58°; N2-C5-C6-Si7 -105° | 41.1 |